Calculated conformers (gas phase, atoms numbered as in the SMILES, hydrogens last, ±0.4 kJ/mol)

C#CCCC(OC)(OC)SC

conformer,shape,relative energy (kJ/mol)
1,C2-C3-C4-C5 177°; C3-C4-C5-O6 -57°; C4-C5-O6-C7 -54°; C4-C5-O8-C9 -172°; C4-C5-S10-C11 -60°,0.0
2,C2-C3-C4-C5 77°; C3-C4-C5-O6 177°; C4-C5-O6-C7 179°; C4-C5-O8-C9 -61°; C4-C5-S10-C11 60°,2.4
3,C2-C3-C4-C5 -176°; C3-C4-C5-O6 56°; C4-C5-O6-C7 57°; C4-C5-O8-C9 -174°; C4-C5-S10-C11 103°,3.9
4,C2-C3-C4-C5 178°; C3-C4-C5-O6 174°; C4-C5-O6-C7 59°; C4-C5-O8-C9 177°; C4-C5-S10-C11 145°,4.0
5,C2-C3-C4-C5 179°; C3-C4-C5-O6 -166°; C4-C5-O6-C7 -53°; C4-C5-O8-C9 -67°; C4-C5-S10-C11 -178°,5.2

COC(=O)/C=C\C(=O)Cc1ccc(Cl)cc1

conformer,shape,relative energy (kJ/mol)
1,C1-O2-C3-O4 -1°; O2-C3-C5-C6 -175°; C5-C6-C7-O8 102°; C6-C7-C9-C10 -69°; C7-C9-C10-C11 106°,0.0
2,C1-O2-C3-O4 -1°; O2-C3-C5-C6 -178°; C5-C6-C7-O8 103°; C6-C7-C9-C10 171°; C7-C9-C10-C11 105°,0.0
3,C1-O2-C3-O4 -1°; O2-C3-C5-C6 -178°; C5-C6-C7-O8 104°; C6-C7-C9-C10 169°; C7-C9-C10-C11 96°,0.2
4,C1-O2-C3-O4 0°; O2-C3-C5-C6 -177°; C5-C6-C7-O8 -114°; C6-C7-C9-C10 17°; C7-C9-C10-C11 70°,0.9
5,C1-O2-C3-O4 1°; O2-C3-C5-C6 178°; C5-C6-C7-O8 -108°; C6-C7-C9-C10 19°; C7-C9-C10-C11 -104°,0.9